Conformers of N#CC/C=C\CC#N, computed (gas phase, atoms numbered as in the SMILES, hydrogens last, machine-learned potential, ±0.1 kcal/mol)

conformer: shape | energy above the lowest (kcal/mol)
- 1: C2-C3-C4-C5 -111°; C4-C5-C6-C7 -111° | 0.00
- 2: C2-C3-C4-C5 -130°; C4-C5-C6-C7 130° | 0.44